Enthalpies of homolysis, calculated (gas phase, 298.15 K, some bonds left out, ±0.5 kcal/mol)

NC(=O)c1ccc(N)s1:

bond: radicals formed; enthalpy of homolysis (kcal/mol)
N-H: [NH]c1ccc(C(N)=O)s1 + [H] (hydrogen atom); 81.6
C-N: [NH2] (amino radical) + Nc1ccc([C]=O)s1; 95.5
C-N: NC(=O)c1cc[c]s1 + [NH2] (amino radical); 106.1
C-C: N[C]=O + Nc1cc[c]s1; 107.1
N-H: [NH]C(=O)c1ccc(N)s1 + [H] (hydrogen atom); 109.1
C-H: NC(=O)c1[c]cc(N)s1 + [H] (hydrogen atom); 114.0
C-H: NC(=O)c1c[c]c(N)s1 + [H] (hydrogen atom); 116.2

NCC=C(C1CCC1)C1CC1:

C-N: [NH2] (amino radical) + [CH2]C=C(C1CCC1)C1CC1; 69.2
C-H: N[CH]C=C(C1CCC1)C1CC1 + [H] (hydrogen atom); 77.5
C-H: NCC=C([C]1CCC1)C1CC1 + [H] (hydrogen atom); 84.6
C-C: [CH2]N + [CH]=C(C1CCC1)C1CC1; 92.0
C-H: NCC=C([C]1CC1)C1CCC1 + [H] (hydrogen atom); 94.3
C-C: NCC=[C]C1CC1 + [CH]1CCC1; 96.8
N-H: [NH]CC=C(C1CCC1)C1CC1 + [H] (hydrogen atom); 100.4
C-H: NCC=C(C1[CH]CC1)C1CC1 + [H] (hydrogen atom); 100.5
C-H: NCC=C(C1C[CH]C1)C1CC1 + [H] (hydrogen atom); 100.6
C-C: NCC=[C]C1CCC1 + [CH]1CC1; 105.5
C-H: NC[C]=C(C1CCC1)C1CC1 + [H] (hydrogen atom); 107.9
C-H: NCC=C(C1[CH]C1)C1CCC1 + [H] (hydrogen atom); 108.9

O=C(O)CCc1ccc(F)cc1:

C-C: [CH2]C(=O)O + [CH2]c1ccc(F)cc1; 74.4
C-H: O=C(O)C[CH]c1ccc(F)cc1 + [H] (hydrogen atom); 89.9
C-C: O=[C]O + [CH2]Cc1ccc(F)cc1; 93.7
C-H: O=C(O)[CH]Cc1ccc(F)cc1 + [H] (hydrogen atom); 94.3
C-C: [CH2]CC(=O)O + Fc1cc[c]cc1; 103.8
C-O: O=[C]CCc1ccc(F)cc1 + [OH] (hydroxyl radical); 109.6
O-H: [O]C(=O)CCc1ccc(F)cc1 + [H] (hydrogen atom); 110.0
C-H: O=C(O)CCc1[c]cc(F)cc1 + [H] (hydrogen atom); 112.6
C-H: O=C(O)CCc1c[c]c(F)cc1 + [H] (hydrogen atom); 115.0
C-F: O=C(O)CCc1cc[c]cc1 + [F] (fluorine atom); 126.7

C#CCCC(=O)N(C)CC(=O)O:

C-C: C#C[CH2] + [CH2]C(=O)N(C)CC(=O)O; 76.0
C-C: C#CCCC(=O)N([CH2])C + O=[C]O; 84.2
C-N: C#CCCC(=O)[N]C + [CH2]C(=O)O; 86.0
C-H: C#CCCC(=O)N(C)[CH]C(=O)O + [H] (hydrogen atom); 87.6
C-C: C#CC[CH2] + CN([C]=O)CC(=O)O; 88.3
C-H: C#C[CH]CC(=O)N(C)CC(=O)O + [H] (hydrogen atom); 89.8
C-N: C#CCCC(=O)[N]CC(=O)O + [CH3] (methyl radical); 90.2
C-N: C#CCC[C]=O + C[N]CC(=O)O; 91.4
C-H: C#CCCC(=O)N([CH2])CC(=O)O + [H] (hydrogen atom); 93.7
C-H: C#CC[CH]C(=O)N(C)CC(=O)O + [H] (hydrogen atom); 95.7
C-O: C#CCCC(=O)N(C)C[C]=O + [OH] (hydroxyl radical); 109.4
C-C: [C]#C + [CH2]CC(=O)N(C)CC(=O)O; 126.2
C-H: [C]#CCCC(=O)N(C)CC(=O)O + [H] (hydrogen atom); 133.1

[SiH3]n1cccc1:

Si-H: [SiH2]n1cccc1 + [H] (hydrogen atom); 91.6
N-Si: [SiH3] + C1=C[N]C=C1; 92.3
C-H: [SiH3]n1[c]ccc1 + [H] (hydrogen atom); 119.1
C-H: [SiH3]n1c[c]cc1 + [H] (hydrogen atom); 119.1

CS(=O)(=O)CCCS(C)(=O)=O:

C-S: [CH3] (methyl radical) + CS(=O)(=O)CCC[S](=O)=O; 72.6
C-S: C[S](=O)=O + [CH2]CCS(C)(=O)=O; 73.5
C-C: [CH2]S(C)(=O)=O + [CH2]CS(C)(=O)=O; 92.9
C-H: CS(=O)(=O)C[CH]CS(C)(=O)=O + [H] (hydrogen atom); 97.6
C-H: CS(=O)(=O)[CH]CCS(C)(=O)=O + [H] (hydrogen atom); 100.8
C-H: [CH2]S(=O)(=O)CCCS(C)(=O)=O + [H] (hydrogen atom); 105.0

FC(F)(F)c1ccc(C=CC[SiH3])cc1:

C-Si: [CH2]C=Cc1ccc(C(F)(F)F)cc1 + [SiH3]; 67.9
C-H: FC(F)(F)c1ccc(C=C[CH][SiH3])cc1 + [H] (hydrogen atom); 82.2
Si-H: FC(F)(F)c1ccc(C=CC[SiH2])cc1 + [H] (hydrogen atom); 91.9
C-C: [CH]=Cc1ccc(C(F)(F)F)cc1 + [CH2][SiH3]; 99.4
C-H: FC(F)(F)c1ccc([C]=CC[SiH3])cc1 + [H] (hydrogen atom); 104.0
C-H: FC(F)(F)c1ccc(C=[C]C[SiH3])cc1 + [H] (hydrogen atom); 106.8
C-C: F[C](F)F + [SiH3]CC=Cc1cc[c]cc1; 111.1
C-H: FC(F)(F)c1c[c]c(C=CC[SiH3])cc1 + [H] (hydrogen atom); 112.4
C-H: FC(F)(F)c1[c]cc(C=CC[SiH3])cc1 + [H] (hydrogen atom); 113.8
C-C: FC(F)(F)c1cc[c]cc1 + [CH]=CC[SiH3]; 117.4
C-F: [F] (fluorine atom) + F[C](F)c1ccc(C=CC[SiH3])cc1; 117.6

COC1CC([N+](=O)[O-])C(=O)O1:

C-N: COC1C[CH]C(=O)O1 + O=[N+][O-]; 50.9
C-O: [CH3] (methyl radical) + [O]C1CC([N+](=O)[O-])C(=O)O1; 86.8
C-O: C[O] (methoxy radical) + O=C1O[CH]CC1[N+](=O)[O-]; 93.4
C-H: COC1C[C]([N+](=O)[O-])C(=O)O1 + [H] (hydrogen atom); 97.2
C-H: [CH2]OC1CC([N+](=O)[O-])C(=O)O1 + [H] (hydrogen atom); 98.7
C-H: CO[C]1CC([N+](=O)[O-])C(=O)O1 + [H] (hydrogen atom); 99.3
C-H: COC1[CH]C([N+](=O)[O-])C(=O)O1 + [H] (hydrogen atom); 102.4